Computed forces (kcal/mol/Å, ±0.2) and positions (Å), distorted molecules. Atoms in the order of the SMILES, hydrogens last

C=C(C)[C@H](NC(F)(F)F)C(=O)O

Energy above the relaxed shape: 6.6 kcal/mol

atom Fx Fy Fz x y z
C1 1.3 -4.1 2.9 -1.988 -0.287 1.318
C2 1.9 19.5 -19.1 -0.750 -0.524 0.888
C3 -56.6 -52.3 82.3 0.175 -1.557 1.358
C4 -4.5 7.1 -4.6 -0.150 0.341 -0.201
N5 0.3 0.0 0.2 0.460 -0.477 -1.246
C6 -0.7 0.8 0.5 0.375 0.071 -2.529
F7 0.5 -0.5 -0.4 1.090 -0.657 -3.379
F8 -0.3 -0.2 -0.1 -0.890 0.106 -2.949
F9 0.3 0.2 0.0 0.827 1.343 -2.627
C10 -0.9 -0.7 -0.6 0.894 1.259 0.417
O11 0.6 0.2 -0.1 2.074 1.024 0.426
O12 0.7 1.0 0.9 0.341 2.335 0.990
H13 0.4 0.0 -0.1 -2.426 -0.884 2.107
H14 1.0 -0.2 -0.3 -2.592 0.503 0.895
H15 26.5 25.6 -39.7 -0.385 -2.141 2.238
H16 21.5 12.6 0.8 1.058 -1.205 1.830
H17 8.6 -9.2 -21.4 0.381 -2.324 0.656
H18 0.8 0.9 -0.8 -0.938 0.952 -0.636
H19 -0.5 0.0 0.0 1.434 -0.661 -1.029
H20 -0.7 -0.4 -0.4 1.060 2.838 1.395

COCC(=O)OCc1ccc(C)cc1

Energy above the relaxed shape: 32.1 kcal/mol

atom Fx Fy Fz x y z
C1 -0.3 -0.4 -0.3 3.135 0.625 2.843
O2 -0.2 -0.1 -0.5 3.979 0.299 1.753
C3 0.7 0.1 0.3 3.333 -0.442 0.767
C4 0.0 -0.2 -0.1 2.393 0.377 -0.097
O5 -0.4 0.4 0.2 2.086 1.525 0.086
O6 -0.5 0.1 -0.1 1.945 -0.384 -1.108
C7 0.9 -2.2 -1.6 0.963 0.234 -1.975
C8 20.8 -1.3 -10.1 -0.422 0.064 -1.429
C9 0.9 -2.1 -1.6 -1.125 -1.116 -1.660
C10 -7.4 -21.8 -6.7 -2.399 -1.295 -1.138
C11 -28.7 -99.9 -34.2 -3.006 -0.297 -0.376
C12 3.1 7.7 2.2 -4.397 -0.476 0.161
C13 -118.8 190.9 148.3 -2.206 0.726 -0.266
C14 100.7 -14.4 -54.6 -1.020 1.063 -0.664
H15 0.1 0.0 0.0 2.718 -0.283 3.289
H16 0.0 0.3 0.4 3.755 1.131 3.575
H17 0.0 0.1 0.0 2.324 1.283 2.533
H18 0.0 0.1 0.2 4.095 -0.872 0.118
H19 0.0 -0.2 -0.1 2.752 -1.270 1.191
H20 0.7 0.0 -0.4 1.077 -0.288 -2.920
H21 0.0 -0.1 0.1 1.216 1.284 -2.097
H22 -0.4 0.8 0.6 -0.670 -1.902 -2.251
H23 1.3 -2.4 -1.8 -2.930 -2.219 -1.325
H24 1.1 0.4 0.1 -5.138 -0.127 -0.559
H25 0.5 0.5 -0.4 -4.538 0.089 1.081
H26 2.0 0.6 -0.7 -4.606 -1.525 0.367
H27 32.2 -56.7 -42.9 -2.749 1.666 0.447
H28 -8.3 -0.2 4.0 -0.475 1.976 -0.465

CSC=C=CCN

Energy above the relaxed shape: 74.2 kcal/mol

atom Fx Fy Fz x y z
C1 -71.8 -38.0 50.4 -1.479 2.062 0.077
S2 79.6 101.9 -4.4 0.085 2.623 0.126
C3 -82.6 -94.7 -2.7 1.174 1.382 0.563
C4 -5.0 20.1 14.1 0.787 0.098 0.696
C5 6.4 2.6 20.0 0.290 -1.110 0.873
C6 -47.1 -88.6 337.1 0.298 -2.088 -0.412
N7 100.4 223.3 -352.7 0.693 -1.653 -1.460
H8 24.0 -0.3 -14.0 -2.278 2.821 -0.022
H9 -23.5 -24.1 -21.6 -1.475 1.320 -0.670
H10 5.6 -4.9 -15.2 -1.763 1.618 1.060
H11 63.2 30.8 7.0 2.151 1.558 0.760
H12 12.9 13.3 -50.5 -0.050 -1.464 1.937
H13 -61.4 -29.0 -9.9 -0.681 -2.380 -0.381
H14 -5.0 -1.0 -12.9 0.896 -2.921 0.011
H15 -3.8 -34.1 22.5 1.615 -1.186 -1.574
H16 8.2 -77.4 32.9 0.210 -0.681 -1.861

CC[C@H]1O[C@H]1C(C)=O

Energy above the relaxed shape: 6.2 kcal/mol

atom Fx Fy Fz x y z
C1 0.3 19.4 -27.6 -1.059 -0.463 2.007
C2 10.1 47.3 42.1 0.223 -0.785 1.189
C3 -26.2 -38.8 23.7 0.915 0.540 0.793
O4 34.7 -6.9 -10.7 1.807 0.474 -0.283
C5 -16.3 56.7 -1.2 0.625 1.182 -0.477
C6 -9.5 -1.0 2.8 -0.385 0.660 -1.448
C7 -49.5 3.0 -30.4 0.094 -0.418 -2.371
O8 11.2 -3.5 -0.8 -1.508 1.130 -1.465
H9 16.4 -14.9 15.9 -1.774 0.130 1.364
H10 -6.8 -9.1 4.1 -1.541 -1.373 2.307
H11 2.1 -2.4 -3.1 -0.848 0.132 2.899
H12 -8.8 0.2 -10.4 0.941 -1.343 1.819
H13 -4.4 -19.9 -22.5 -0.026 -1.315 0.316
H14 1.9 3.5 -2.9 1.222 1.144 1.641
H15 -1.5 -28.3 -3.6 0.717 2.307 -0.488
H16 29.6 10.0 19.4 -0.801 -0.798 -2.970
H17 6.2 -0.9 -2.0 0.803 0.028 -3.060
H18 10.7 -14.4 7.2 0.568 -1.201 -1.831

CN(C)[C@](N)(O)CS(C)(=O)=O

Energy above the relaxed shape: 253.0 kcal/mol

atom Fx Fy Fz x y z
C1 -255.3 -327.3 245.6 -1.053 -1.143 -2.210
N2 94.3 -191.5 143.6 -0.257 -1.215 -1.215
C3 74.5 157.8 70.3 -0.660 -2.484 -0.192
C4 18.6 -2.4 99.0 0.404 -0.186 -0.657
N5 -320.1 337.6 304.9 0.912 0.552 -1.609
O6 -150.7 126.1 94.3 1.516 -0.571 0.290
C7 -84.0 44.4 -15.0 -0.555 0.599 0.269
S8 19.7 168.2 16.3 0.012 1.994 1.090
C9 163.7 158.6 -37.8 0.907 1.371 2.467
O10 73.3 -76.8 -48.5 -1.145 2.827 1.707
O11 -62.0 -68.7 47.3 0.979 2.848 0.231
H12 12.1 34.5 6.9 -1.392 -2.142 -2.627
H13 30.9 -30.8 -47.0 -2.195 -0.607 -1.570
H14 77.8 361.3 -322.0 -0.942 -0.516 -2.721
H15 -46.0 1.6 -39.2 0.259 -2.584 0.549
H16 -17.7 -77.8 -57.3 -0.786 -3.286 -0.755
H17 8.4 -11.5 -17.7 -1.527 -2.137 0.420
H18 -22.5 -56.0 -10.7 1.204 1.560 -1.291
H19 363.9 -195.8 -368.3 1.431 0.317 -2.129
H20 119.7 -140.6 -99.0 2.006 -1.145 -0.090
H21 16.2 -19.0 -22.7 -1.109 0.167 1.140
H22 54.4 -34.2 21.0 -1.492 1.124 -0.325
H23 -16.1 21.4 -16.5 1.838 0.792 2.242
H24 -46.9 -79.3 -48.5 1.382 2.446 3.153
H25 -106.3 -99.9 101.2 0.420 0.727 2.952

CO/C=C\[C@H]1C[C@H]1N(C)C

Energy above the relaxed shape: 24.3 kcal/mol

atom Fx Fy Fz x y z
C1 -141.9 5.2 125.2 0.949 0.986 4.000
O2 23.2 -0.4 -32.8 0.171 0.984 2.877
C3 -6.5 -0.5 -32.3 1.055 0.973 1.839
C4 1.2 0.1 -0.9 0.664 0.825 0.572
C5 0.7 0.2 0.3 -0.738 0.645 0.161
C6 0.1 -0.1 0.0 -1.231 1.300 -1.114
C7 0.1 0.3 0.1 -1.070 -0.183 -1.057
N8 -0.3 0.1 -0.1 0.005 -0.768 -1.799
C9 0.4 -0.1 0.2 -0.378 -0.959 -3.187
C10 -0.5 -0.5 0.2 0.409 -2.027 -1.197
H11 61.2 -2.3 -43.5 -0.005 1.024 4.887
H12 32.0 32.7 -7.8 1.426 1.872 4.267
H13 30.9 -34.7 -6.7 1.389 0.092 4.300
H14 -0.7 0.1 -1.1 2.097 1.107 2.105
H15 -0.1 -0.2 -0.6 1.425 0.837 -0.194
H16 -0.1 -0.1 0.0 -1.449 0.590 0.972
H17 0.0 0.0 0.0 -0.491 1.835 -1.691
H18 -0.1 0.0 0.1 -2.226 1.719 -1.121
H19 -0.1 -0.1 0.1 -1.983 -0.779 -0.991
H20 0.0 0.0 -0.1 0.467 -1.355 -3.746
H21 -0.1 0.1 -0.1 -0.667 -0.003 -3.619
H22 -0.1 0.1 0.0 -1.222 -1.658 -3.294
H23 0.1 0.1 0.1 0.716 -1.854 -0.168
H24 0.2 0.1 -0.1 -0.405 -2.768 -1.199
H25 0.2 0.0 -0.1 1.251 -2.442 -1.750

C=CC[C@H]1CC1=O

Energy above the relaxed shape: 5.5 kcal/mol

atom Fx Fy Fz x y z
C1 3.1 -36.0 10.0 -0.590 1.857 -0.936
C2 -8.9 33.0 -13.3 -1.325 0.728 -0.833
C3 54.6 4.0 20.4 -0.869 -0.609 -0.426
C4 -5.3 1.0 2.0 0.640 -0.680 -0.112
C5 -33.4 -28.9 30.3 1.147 -0.144 1.262
C6 -6.4 83.2 -29.5 1.127 -1.621 0.941
O7 8.6 -51.5 17.0 1.368 -2.721 1.252
H8 -5.1 2.2 -2.5 0.468 1.836 -0.678
H9 -6.6 8.6 -3.0 -1.006 2.785 -1.252
H10 2.7 3.5 -0.4 -2.387 0.772 -1.073
H11 -12.0 -4.1 10.5 -1.378 -0.932 0.463
H12 -13.7 -13.5 -20.9 -1.015 -1.359 -1.161
H13 -6.1 -6.9 3.1 1.320 -0.438 -0.934
H14 15.7 8.7 -4.9 2.080 0.345 1.380
H15 12.6 -3.3 -18.7 0.383 0.174 2.011

CC#CCOC(=O)/C=C\B(O)O

Energy above the relaxed shape: 173.2 kcal/mol

atom Fx Fy Fz x y z
C1 133.7 49.1 -130.0 -2.968 3.874 2.168
C2 -153.8 408.6 253.4 -2.342 2.714 1.264
C3 127.4 -393.9 -197.3 -2.068 1.783 0.795
C4 57.1 72.2 -10.1 -1.617 0.609 0.022
O5 58.0 21.4 70.7 -0.170 0.497 0.123
C6 -363.3 -51.3 -174.1 0.539 -0.554 -0.283
O7 124.3 25.3 61.0 -0.377 -1.270 -1.129
C8 233.5 -86.4 17.2 1.687 -0.857 0.187
C9 -280.4 25.8 -25.7 2.752 -1.792 -0.272
B10 1.0 -36.0 -160.7 2.495 -2.996 -1.211
O11 -53.3 16.0 51.5 3.694 -3.661 -1.738
O12 0.5 65.3 129.1 1.388 -3.230 -2.259
H13 -79.1 -32.3 47.4 -3.834 3.630 2.578
H14 -29.8 -21.4 -16.8 -2.171 4.332 2.843
H15 9.0 -35.2 44.7 -3.200 4.712 1.349
H16 -24.5 16.2 -54.2 -1.629 0.876 -0.974
H17 -31.9 -65.0 24.2 -2.089 -0.284 0.036
H18 36.8 23.5 32.5 1.841 -0.117 0.904
H19 185.1 29.2 71.4 3.641 -1.697 -0.027
H20 4.1 8.1 -2.4 3.361 -4.397 -2.270
H21 45.6 -39.1 -31.6 0.585 -2.600 -1.860